Conformers, calculated (gas phase, atoms numbered as in the SMILES, hydrogens last, machine-learned potential, ±0.4 kJ/mol)

**O=C(Oc1cccc(C(F)(F)F)c1)c1ccccc1**

conformer: shape | relative energy (kJ/mol)
1: O1-C2-O3-C4 -1°; C2-O3-C4-C5 -60°; C7-C8-C9-F10 -96°; O1-C2-C14-C15 178° | 0.00
2: O1-C2-O3-C4 -1°; C2-O3-C4-C5 -73°; C7-C8-C9-F10 154°; O1-C2-C14-C15 178° | 0.43
3: O1-C2-O3-C4 1°; C2-O3-C4-C5 -107°; C7-C8-C9-F10 39°; O1-C2-C14-C15 1° | 0.83
4: O1-C2-O3-C4 -140°; C2-O3-C4-C5 -147°; C7-C8-C9-F10 -84°; O1-C2-C14-C15 -150° | 26.71
5: O1-C2-O3-C4 139°; C2-O3-C4-C5 -36°; C7-C8-C9-F10 132°; O1-C2-C14-C15 152° | 26.91

**O=C(Oc1cccc(Cl)c1Cl)c1ccccc1O**

1: O1-C2-O3-C4 6°; C2-O3-C4-C5 -103°; O1-C2-C12-C13 -178°; C16-C17-O18-H26 179°; hydrogen bond O18-H···O1 1.76 Å | 0.00
2: O1-C2-O3-C4 -5°; C2-O3-C4-C5 101°; O1-C2-C12-C13 -5°; C16-C17-O18-H26 -180° | 15.53
3: O1-C2-O3-C4 -147°; C2-O3-C4-C5 -134°; O1-C2-C12-C13 -156°; C16-C17-O18-H26 171°; hydrogen bond O18-H···O1 1.78 Å | 31.45

**O=C(Oc1cccc2[nH]cc(/C=N/O)c12)c1cocn1**

1: O1-C2-O3-C4 8°; C2-O3-C4-C5 -106°; C10-C11-C12-N13 171°; C12-N13-O14-H27 167°; O1-C2-C16-C17 140°; hydrogen bond O14-H···N20 2.13 Å | 0.00
2: O1-C2-O3-C4 5°; C2-O3-C4-C5 -40°; C10-C11-C12-N13 13°; C12-N13-O14-H27 -178°; O1-C2-C16-C17 3° | 1.03
3: O1-C2-O3-C4 5°; C2-O3-C4-C5 -113°; C10-C11-C12-N13 -172°; C12-N13-O14-H27 -176°; O1-C2-C16-C17 6° | 1.10
4: O1-C2-O3-C4 6°; C2-O3-C4-C5 -93°; C10-C11-C12-N13 17°; C12-N13-O14-H27 -178°; O1-C2-C16-C17 2° | 2.46
5: O1-C2-O3-C4 1°; C2-O3-C4-C5 -65°; C10-C11-C12-N13 -1°; C12-N13-O14-H27 -179°; O1-C2-C16-C17 -179° | 4.37

**O=C(Oc1cccc2[nH]cc(/C=N\O)c12)c1cocn1**

1: O1-C2-O3-C4 5°; C2-O3-C4-C5 -46°; C10-C11-C12-N13 4°; C12-N13-O14-H27 180°; O1-C2-C16-C17 3° | 0.00
2: O1-C2-O3-C4 5°; C2-O3-C4-C5 -84°; C10-C11-C12-N13 7°; C12-N13-O14-H27 179°; O1-C2-C16-C17 2° | 1.72
3: O1-C2-O3-C4 1°; C2-O3-C4-C5 -75°; C10-C11-C12-N13 1°; C12-N13-O14-H27 179°; O1-C2-C16-C17 -179° | 3.70
4: O1-C2-O3-C4 -1°; C2-O3-C4-C5 87°; C10-C11-C12-N13 -2°; C12-N13-O14-H27 -179°; O1-C2-C16-C17 179° | 3.97
5: O1-C2-O3-C4 12°; C2-O3-C4-C5 -116°; C10-C11-C12-N13 -134°; C12-N13-O14-H27 -152°; O1-C2-C16-C17 12°; hydrogen bond O14-H···N20 2.30 Å | 13.83

**O=C(Oc1cccc2c1CCC2)/C(=N/O)c1ccnnn1**

1: O1-C2-O3-C4 6°; C2-O3-C4-C5 -119°; O1-C2-C13-N14 43°; C13-N14-O15-H31 177°; C2-C13-C16-C17 -142° | 0.00
2: O1-C2-O3-C4 -2°; C2-O3-C4-C5 109°; O1-C2-C13-N14 -132°; C13-N14-O15-H31 177°; C2-C13-C16-C17 -141° | 1.76
3: O1-C2-O3-C4 4°; C2-O3-C4-C5 -67°; O1-C2-C13-N14 40°; C13-N14-O15-H31 176°; C2-C13-C16-C17 -141° | 3.27
4: O1-C2-O3-C4 3°; C2-O3-C4-C5 -116°; O1-C2-C13-N14 -133°; C13-N14-O15-H31 176°; C2-C13-C16-C17 -137° | 3.62
5: O1-C2-O3-C4 -1°; C2-O3-C4-C5 -93°; O1-C2-C13-N14 -117°; C13-N14-O15-H31 177°; C2-C13-C16-C17 -147° | 6.61

**O=C(Oc1cccc2c1CCCO2)c1cnns1**

1: O1-C2-O3-C4 0°; C2-O3-C4-C5 108°; O1-C2-C14-C15 -1° | 0.00
2: O1-C2-O3-C4 0°; C2-O3-C4-C5 -97°; O1-C2-C14-C15 -180° | 3.49